Electron affinities of radicals (computed, isolated molecules, 298.15 K, ±0.6 kcal/mol):

radical	anion	electron affinity (kcal/mol)
COC(=O)[CH]CCCC#N	COC(=O)[CH-]CCCC#N	48.0
COC(=O)CCC[CH]C#N	COC(=O)CCC[CH-]C#N	36.3
[NH]Nc1ccccc1C#CC1CCCCc2occc21	[NH-]Nc1ccccc1C#CC1CCCCc2occc21	16.9
N[N]c1ccccc1C#CC1CCCCc2occc21	N[N-]c1ccccc1C#CC1CCCCc2occc21	37.2
O=C([N]c1cnccn1)c1cnc(S(=O)(=O)NC2CC2)[nH]1	O=C([N-]c1cnccn1)c1cnc(S(=O)(=O)NC2CC2)[nH]1	83.6
O=C(Nc1cnccn1)c1cnc(S(=O)(=O)[N]C2CC2)[nH]1	O=C(Nc1cnccn1)c1cnc(S(=O)(=O)[N-]C2CC2)[nH]1	79.7
O=C(Nc1cnccn1)C1=CN=C(S(=O)(=O)NC2CC2)[N]1	O=C(Nc1cnccn1)c1cnc(S(=O)(=O)NC2CC2)[n-]1	98.0
O=C([CH]c1ccccc1)Nc1ccccc1	O=C([CH-]c1ccccc1)Nc1ccccc1	48.9
O=C(Cc1ccccc1)[N]c1ccccc1	O=C(Cc1ccccc1)[N-]c1ccccc1	65.8
[NH]C(=O)C1CCN(S)CC1	[NH-]C(=O)C1CCN(S)CC1	69.6
NC(=O)[C]1CCN(S)CC1	NC(=O)[C-]1CCN(S)CC1	37.2
NC(=O)C1CCN([S])CC1	NC(=O)C1CCN([S-])CC1	38.2
O=C([N]C1CCc2nn[nH]c21)c1cc(O)[nH]n1	O=C([N-]C1CCc2nn[nH]c21)c1cc(O)[nH]n1	79.8
O=C(NC1CCC2=C1[N]N=N2)c1cc(O)[nH]n1	O=C(NC1CCc2nn[n-]c21)c1cc(O)[nH]n1	78.2
[O]c1cc(C(=O)NC2CCc3nn[nH]c32)n[nH]1	O=C(NC1CCc2nn[nH]c21)c1cc([O-])[nH]n1	67.9
O=C(NC1CCc2nn[nH]c21)C1=N[N]C(O)=C1	O=C(NC1CCc2nn[nH]c21)c1cc(O)[n-]n1	77.5
[CH2]C(=O)CCC[N+](C)(C)[O-]	[CH2-]C(=O)CCC[N+](C)(C)[O-]	49.9
CC(=O)[CH]CC[N+](C)(C)[O-]	CC(=O)[CH-]CC[N+](C)(C)[O-]	45.7
[CH2]C(=O)Nc1ncccc1C1CC1	[CH2-]C(=O)Nc1ncccc1C1CC1	45.7
CC(=O)[N]c1ncccc1C1CC1	CC(=O)[N-]c1ncccc1C1CC1	62.3
C=CCSC=Cc1ccc([NH])cc1	C=CCSC=Cc1ccc([NH-])cc1	46.0